## Proton affinities (calculated, isolated molecules, 298.15 K, ±0.6 kcal/mol)

### NS(=O)(=O)C(Oc1cccc(F)c1)C(O)OB(O)n1ncnn1

ion formed	atom	proton affinity (kcal/mol)
NS(=O)(=O)C(Oc1cccc(F)c1)C(O)OB(O)n1nc[nH+]n1	N	205.7
NS(=O)(=O)C(Oc1cccc(F)c1)C(O)OB(O)n1nnc[nH+]1	N	202.0
NS(=O)(=O)C(Oc1cccc(F)c1)C(O)OB(O)n1ncn[nH+]1	N	200.6
NS(=O)(=[OH+])C(Oc1cccc(F)c1)C(O)OB(O)n1ncnn1	O	190.6
NS(=O)(=O)C([OH+]c1cccc(F)c1)C(O)OB(O)n1ncnn1	O	188.3
NS(=O)(=O)C(Oc1cccc(F)c1)C(O)[OH+]B(O)n1ncnn1	O	180.6

### C#CCNC(C(=O)O)c1ccc(C#N)cc1

ion formed	atom	proton affinity (kcal/mol)
C#CC[NH2+]C(C(=O)O)c1ccc(C#N)cc1	N	216.1
C#CCNC(C(=O)O)c1ccc(C#[NH+])cc1	N	196.4

### NCCC(=O)OP(=O)(O)O

ion formed	atom	proton affinity (kcal/mol)
[NH3+]CCC(=O)OP(=O)(O)O	N	223.4

### CC(=O)NCNc1cccc(Br)c1

ion formed	atom	proton affinity (kcal/mol)
CC(=O)NC[NH2+]c1cccc(Br)c1	N	219.8
CC(=[OH+])NCNc1cccc(Br)c1	O	211.7